**Conformers, computed (gas phase, atoms numbered as in the SMILES, hydrogens last, ±0.1 kcal/mol)**

SCSSCc1ccccc1:

conformer,shape,relative energy (kcal/mol)
1,H12-S1-C2-S3 -72°; S1-C2-S3-S4 175°; C2-S3-S4-C5 -89°; S3-S4-C5-C6 57°; S4-C5-C6-C7 -99°,0.00
2,H12-S1-C2-S3 67°; S1-C2-S3-S4 -175°; C2-S3-S4-C5 -89°; S3-S4-C5-C6 58°; S4-C5-C6-C7 75°,0.01
3,H12-S1-C2-S3 62°; S1-C2-S3-S4 61°; C2-S3-S4-C5 88°; S3-S4-C5-C6 -60°; S4-C5-C6-C7 -74°,0.84
4,H12-S1-C2-S3 -72°; S1-C2-S3-S4 61°; C2-S3-S4-C5 -97°; S3-S4-C5-C6 -61°; S4-C5-C6-C7 -75°,1.95

CC/C=C\C(=O)OCCO:

conformer,shape,relative energy (kcal/mol)
1,C1-C2-C3-C4 -98°; C3-C4-C5-O6 11°; C4-C5-O7-C8 -176°; C5-O7-C8-C9 -71°; O7-C8-C9-O10 95°; hydrogen bond O10-H···O6 1.91 Å,0.00
2,C1-C2-C3-C4 -113°; C3-C4-C5-O6 7°; C4-C5-O7-C8 -176°; C5-O7-C8-C9 -73°; O7-C8-C9-O10 93°; hydrogen bond O10-H···O6 1.91 Å,0.08
3,C1-C2-C3-C4 -98°; C3-C4-C5-O6 11°; C4-C5-O7-C8 179°; C5-O7-C8-C9 -180°; O7-C8-C9-O10 63°,0.30
4,C1-C2-C3-C4 101°; C3-C4-C5-O6 -6°; C4-C5-O7-C8 179°; C5-O7-C8-C9 -86°; O7-C8-C9-O10 -62°,0.71
5,C1-C2-C3-C4 -98°; C3-C4-C5-O6 -162°; C4-C5-O7-C8 -175°; C5-O7-C8-C9 -71°; O7-C8-C9-O10 96°; hydrogen bond O10-H···O6 1.90 Å,1.45

CP(C)[C@H]1CC[C@@H]2CSC[C@H]2C1:

conformer,shape,relative energy (kcal/mol)
1,C1-P2-C4-C5 168°; P2 on C4 equatorial; C8 on C7 equatorial; C10 on C11 equatorial,0.00
2,C1-P2-C4-C5 178°; P2 on C4 equatorial; C8 on C7 equatorial; C10 on C11 equatorial,0.98
3,C1-P2-C4-C5 55°; P2 on C4 equatorial; C8 on C7 equatorial; C10 on C11 equatorial,1.02
4,C1-P2-C4-C5 64°,6.79

C[Si](C)(C)[C@H]1CCC[C@H]2SCC[C@H]21:

conformer,shape,relative energy (kcal/mol)
1,C1-Si2-C5-C6 -48°; Si2 on C5 equatorial; S10 on C9 equatorial; C12 on C13 axial,0.00
2,C1-Si2-C5-C6 72°,3.79
3,C1-Si2-C5-C6 46°,6.81

C[Si](C)(C)[C@H]1CCC[C@H]2SCC[C@@H]21:

conformer,shape,relative energy (kcal/mol)
1,C1-Si2-C5-C6 39°; Si2 on C5 equatorial; S10 on C9 equatorial; C12 on C13 equatorial,0.00
2,C1-Si2-C5-C6 -174°,5.56

C[Si](C)(C)[C@H]1CCC[C@@H]2SCC[C@H]12:

conformer,shape,relative energy (kcal/mol)
1,C1-Si2-C5-C6 155°; Si2 on C5 equatorial; S10 on C9 axial; C12 on C13 equatorial,0.00
2,C1-Si2-C5-C6 -53°,2.48
3,C1-Si2-C5-C6 63°,4.78
4,C1-Si2-C5-C6 66°,5.53